Calculated geometry and vibrations of C(=C/[C@H]1C[C@H]2OCC[C@H]12)/c1ccccn1, C13H15NO (gas phase, Å, at the energy minimum)

30
C(=C/[C@H]1C[C@H]2OCC[C@H]12)/c1ccccn1
C 0.064 -1.890 1.151
C -0.358 -1.511 -0.066
C -0.258 -0.171 -0.697
C 0.923 0.072 -1.727
C -0.087 1.007 -2.416
O -0.407 1.270 -3.764
C -1.852 1.456 -3.711
C -2.395 0.960 -2.316
C -1.189 0.144 -1.905
C 0.750 -1.084 2.166
C 0.868 -1.592 3.466
C 1.521 -0.848 4.434
C 2.045 0.389 4.081
C 1.888 0.814 2.768
N 1.264 0.109 1.824
H -0.120 -2.917 1.444
H -0.822 -2.278 -0.678
H -0.239 0.622 0.045
H 1.114 -0.833 -2.301
H 1.845 0.488 -1.333
H -0.072 1.952 -1.856
H -2.075 2.512 -3.865
H -2.277 0.882 -4.532
H -3.328 0.412 -2.434
H -2.562 1.804 -1.649
H -1.166 -0.760 -2.524
H 0.448 -2.560 3.700
H 1.621 -1.225 5.442
H 2.567 1.007 4.797
H 2.289 1.770 2.453

Frequencies (harmonic, cm-1): 18, 34, 62, 111, 123, 168, 207, 240, 305, 361, 407, 412, 449, 500, 527, 577, 620, 633, 662, 725, 730, 754, 800, 822, 832, 842, 871, 903, 906, 939, 968, 977, 984, 998, 1010, 1011, 1066, 1073, 1082, 1100, 1118, 1131, 1154, 1167, 1184, 1198, 1208, 1219, 1222, 1231, 1249, 1265, 1283, 1286, 1324, 1336, 1338, 1365, 1427, 1432, 1447, 1477, 1496, 1502, 1512, 1523, 1609, 1635, 1689, 2968, 3009, 3055, 3068, 3077, 3103, 3125, 3127, 3135, 3154, 3163, 3167, 3186, 3200, 3213
Zero-point energy: 667.4 kJ/mol
Entropy at 298.15 K (vibrations below 60 cm^-1 counted as 60): 468.2 J/(mol K)
Rotational constants (GHz): 1.754, 0.262, 0.247